# Calculated conformers of NS(=O)(=O)[C@]1(/C=C/c2cccs2)SCC[C@]2(Br)NCC[C@@H]21 (gas phase, atoms numbered as in the SMILES, hydrogens last, from a machine-learned potential, ±0.1 kcal/mol)

conformer,shape,relative energy (kcal/mol)
1,H22-N1-S2-O3 52°; N1-S2-C5-C6 58°; S2-C5-C6-C7 -132°; C6-C7-C8-C9 0°,0.00
2,H22-N1-S2-O3 53°; N1-S2-C5-C6 59°; S2-C5-C6-C7 -103°; C6-C7-C8-C9 -4°,0.25
3,H22-N1-S2-O3 -45°; N1-S2-C5-C6 54°; S2-C5-C6-C7 -102°; C6-C7-C8-C9 -179°; S2 on C5 equatorial; C6 on C5 axial; Br17 on C16 axial; N18 on C16 equatorial; C20 on C21 axial,1.99
4,H22-N1-S2-O3 18°; N1-S2-C5-C6 179°; S2-C5-C6-C7 -94°; C6-C7-C8-C9 -176°,2.17
5,H22-N1-S2-O3 -20°; N1-S2-C5-C6 -51°; S2-C5-C6-C7 -83°; C6-C7-C8-C9 17°,2.62